# Conformers (calculated, gas phase, atoms numbered as in the SMILES, hydrogens last, machine-learned potential, ±0.1 kcal/mol)

## CC(=O)[C@@]1(C(=O)O)CCC[C@H]1NC(=O)c1ccccn1

conformer  shape                                                                                               ΔE (kcal/mol)
1          C1-C2-C4-C5 50°; C2-C4-C5-O6 -130°; C4-C5-O7-H24 177°; C10-C11-N12-C13 -128°; C11-N12-C13-O14 -4°   0.00
2          C1-C2-C4-C5 -60°; C2-C4-C5-O6 -22°; C4-C5-O7-H24 170°; C10-C11-N12-C13 -144°; C11-N12-C13-O14 5°    0.21
3          C1-C2-C4-C5 64°; C2-C4-C5-O6 105°; C4-C5-O7-H24 179°; C10-C11-N12-C13 -128°; C11-N12-C13-O14 -4°    1.54
4          C1-C2-C4-C5 -146°; C2-C4-C5-O6 -116°; C4-C5-O7-H24 -178°; C10-C11-N12-C13 50°; C11-N12-C13-O14 -5°  2.90

## CC(=O)C1(C(=O)O)CCCCC1

conformer  shape                                                                                        ΔE (kcal/mol)
1          C1-C2-C4-C5 -37°; C2-C4-C5-O6 104°; C4-C5-O7-H16 178°; C2 on C4 equatorial; C5 on C4 axial   0.00
2          C1-C2-C4-C5 62°; C2-C4-C5-O6 -102°; C4-C5-O7-H16 -178°; C2 on C4 equatorial; C5 on C4 axial  0.27
3          C1-C2-C4-C5 73°; C2-C4-C5-O6 8°; C4-C5-O7-H16 -178°; C2 on C4 axial; C5 on C4 equatorial     1.06
4          C1-C2-C4-C5 75°; C2-C4-C5-O6 95°; C4-C5-O7-H16 178°; C2 on C4 equatorial; C5 on C4 axial     1.44